## Enthalpies of homolysis of N#CCC(C=O)CC1CC1 (calculated, isolated molecules, 298.15 K, ±0.5 kcal/mol)

bond: radicals formed | enthalpy of homolysis (kcal/mol)
C-C: [C]#N + [CH2]C(C=O)CC1CC1 | 121.8
C-C: [CH2]C#N + O=C[CH]CC1CC1 | 73.8
C-C: N#CC[CH]CC1CC1 + formyl radical, [CH]=O | 83.4
C-C: N#CC[CH]C=O + [CH2]C1CC1 | 80.2
C-C: [CH2]C(C=O)CC#N + [CH]1CC1 | 100.0
C-H: N#C[CH]C(C=O)CC1CC1 + hydrogen atom, [H] | 93.9
C-H: N#CC[C](C=O)CC1CC1 + hydrogen atom, [H] | 88.6
C-H: N#CCC([C]=O)CC1CC1 + hydrogen atom, [H] | 90.0
C-H: N#CCC([CH]C1CC1)C=O + hydrogen atom, [H] | 97.2
C-H: N#CCC(C=O)C[C]1CC1 + hydrogen atom, [H] | 106.2
C-H: N#CCC(C=O)CC1[CH]C1 + hydrogen atom, [H] | 109.7